Bonds broken and formed, computed (isolated molecules, 298.15 K, bond dissociation enthalpies in kJ/mol, machine-learned potential, ±2 kJ/mol)

CP(C)C1NC1c1ccccc1 + Br (hydrogen bromide) -> Brc1ccccc1 (bromobenzene) + CP(C)C1CN1; broken C-C in CP(C)C1NC1c1ccccc1 463.1, Br-H in Br (hydrogen bromide) 364.7; formed C-Br in Brc1ccccc1 (bromobenzene) 343.3, C-H in CP(C)C1CN1 438.5; ΔH 827.8 - 781.8 = 46.0 kJ/mol

NCCCOC(F)(F)F + Br (hydrogen bromide) -> NCCC(Br)OC(F)(F)F + [H][H] (hydrogen); broken C-H in NCCCOC(F)(F)F 415.8, Br-H in Br (hydrogen bromide) 364.7; formed C-Br in NCCC(Br)OC(F)(F)F 287.7, H-H in [H][H] (hydrogen) 435.4; ΔH 780.5 - 723.1 = 57.4 kJ/mol